Enthalpies of isomers (calculated, gas phase, 298.15 K)

C12H16N2O (±0.2 kcal/mol)

| isomer | enthalpy above the lowest of these (kcal/mol) |
| --- | --- |
| C=C(CN)CO/C=C\c1ccc(N)cc1 | 0.0 |
| C=C(CN)CO/C=C/c1ccc(N)cc1 | 1.1 |

C4H6F3NO2 (±0.2 kcal/mol)

| isomer | enthalpy above the lowest of these (kcal/mol) |
| --- | --- |
| OC[C@H]1N[C@@H]1OC(F)(F)F | 0.0 |
| OC[C@H]1N[C@H]1OC(F)(F)F | 0.7 |

C9H9FO (±0.2 kcal/mol)

| isomer | enthalpy above the lowest of these (kcal/mol) |
| --- | --- |
| F/C(=C\c1ccco1)C1CC1 | 0.0 |
| F/C(=C/c1ccco1)C1CC1 | 1.0 |

C8H12O3S (±0.5 kcal/mol)

| isomer | enthalpy above the lowest of these (kcal/mol) |
| --- | --- |
| C=C[C@H](CC(C)=O)OC(=O)CS | 0.0 |
| C=C[C@H](OC(=O)CSC)C(C)=O | 2.1 |
| C=C(C)[C@H]1COC(=O)[C@@H]1[S@](C)=O | 11.9 |
| C=C[C@H](CC(=O)O)OC/C=C/S | 14.9 |
| C=C[C@H](S)OC/C=C/CC(=O)O | 16.0 |
| C=C[C@H](S)OC/C=C\OC(C)=O | 23.0 |
| C=CC(C=C)OC(=O)C[S@](C)=O | 31.3 |
| C=C[C@H](OC/C=C/C=O)[S@@](C)=O | 51.9 |

C12H13N5O3 (±0.3 kcal/mol)

| isomer | enthalpy above the lowest of these (kcal/mol) |
| --- | --- |
| Cc1cc(/C=N/c2c[nH]c(COC=O)c2/C=N/O)n[nH]1 | 0.0 |
| Cc1cc(/C=N/c2c[nH]c(COC=O)c2/C=N\O)n[nH]1 | 2.2 |
| Cc1cc(/C=N\c2c[nH]c(COC=O)c2/C=N/O)n[nH]1 | 4.2 |
| Cc1cc(/C=N\c2c[nH]c(COC=O)c2/C=N\O)n[nH]1 | 5.5 |

C4H8BrClN2S (±0.19 kcal/mol)

| isomer | enthalpy above the lowest of these (kcal/mol) |
| --- | --- |
| NN[C@H]1[C@@H](Cl)CS[C@@H]1Br | 0.0 |
| NN[C@H]1[C@@H](Br)SC[C@H]1Cl | 0.7 |
| NN[C@@H]1[C@@H](Br)SC[C@H]1Cl | 0.9 |
| NN[C@H]1[C@H](Cl)CS[C@H]1Br | 1.0 |